**Enthalpies of homolysis (calculated, gas phase, 298.15 K, machine-learned potential, ±2 kJ/mol)**

OCCc1ccc(-c2ccc(Cl)cc2)o1

bond	radicals formed	enthalpy of homolysis (kJ/mol)
C-C	[CH2]O + [CH2]c1ccc(-c2ccc(Cl)cc2)o1	295.3
C-H	OC[CH]c1ccc(-c2ccc(Cl)cc2)o1 + [H] (hydrogen atom)	356.2
C-H	O[CH]Cc1ccc(-c2ccc(Cl)cc2)o1 + [H] (hydrogen atom)	400.1
C-O	[OH] (hydroxyl radical) + [CH2]Cc1ccc(-c2ccc(Cl)cc2)o1	400.4
C-Cl	OCCc1ccc(-c2cc[c]cc2)o1 + [Cl] (chlorine atom)	406.8
O-H	[O]CCc1ccc(-c2ccc(Cl)cc2)o1 + [H] (hydrogen atom)	443.9
C-H	OCCc1ccc(-c2[c]cc(Cl)cc2)o1 + [H] (hydrogen atom)	472.8
C-C	[CH2]CO + Clc1ccc(-c2cc[c]o2)cc1	476.2
C-H	OCCc1ccc(-c2c[c]c(Cl)cc2)o1 + [H] (hydrogen atom)	479.0
C-H	OCCc1c[c]c(-c2ccc(Cl)cc2)o1 + [H] (hydrogen atom)	500.4
C-H	OCCc1[c]cc(-c2ccc(Cl)cc2)o1 + [H] (hydrogen atom)	502.7
C-C	OCCc1cc[c]o1 + Clc1cc[c]cc1	537.2

OCCc1ccc(Cl)o1

bond	radicals formed	enthalpy of homolysis (kJ/mol)
C-C	[CH2]O + [CH2]c1ccc(Cl)o1	301.4
C-H	OC[CH]c1ccc(Cl)o1 + [H] (hydrogen atom)	360.1
C-H	O[CH]Cc1ccc(Cl)o1 + [H] (hydrogen atom)	400.5
C-O	[OH] (hydroxyl radical) + [CH2]Cc1ccc(Cl)o1	401.1
C-Cl	OCCc1cc[c]o1 + [Cl] (chlorine atom)	423.1
O-H	[O]CCc1ccc(Cl)o1 + [H] (hydrogen atom)	444.1
C-C	[CH2]CO + Clc1cc[c]o1	477.7
C-H	OCCc1[c]cc(Cl)o1 + [H] (hydrogen atom)	502.4
C-H	OCCc1c[c]c(Cl)o1 + [H] (hydrogen atom)	507.1